Geometry and vibrations (calculated, gas phase, Å, at the energy minimum):

**C=C[C@@H](O/C=C\OC)c1ccc(C#N)cc1, C13H13NO2**

29
C13H13NO2
C 3.49 1.18 -1.13
C 2.56 0.24 -1.31
C 1.10 0.49 -1.14
O 0.49 0.10 -2.37
C -0.84 0.36 -2.55
C -1.71 1.04 -1.80
O -1.42 1.71 -0.65
C -2.40 1.50 0.36
C 0.57 -0.31 0.03
C 0.67 0.22 1.32
C 0.22 -0.50 2.42
C -0.35 -1.76 2.23
C -0.83 -2.50 3.36
N -1.22 -3.10 4.27
C -0.45 -2.30 0.95
C 0.01 -1.57 -0.14
H 3.22 2.19 -0.86
H 4.54 0.96 -1.24
H 2.84 -0.77 -1.59
H 0.92 1.55 -0.95
H -1.19 -0.06 -3.48
H -2.73 1.11 -2.15
H -2.14 2.14 1.19
H -3.39 1.76 -0.01
H -2.39 0.46 0.69
H 1.09 1.20 1.46
H 0.29 -0.08 3.41
H -0.89 -3.28 0.81
H -0.08 -1.98 -1.14

Vibrational wavenumbers, cm⁻¹: 30, 47, 59, 75, 92, 103, 125, 141, 179, 195, 219, 236, 282, 345, 373, 376, 406, 411, 492, 533, 552, 564, 574, 649, 657, 733, 770, 773, 812, 839, 855, 869, 896, 948, 951, 963, 976, 992, 1012, 1023, 1040, 1116, 1129, 1163, 1180, 1185, 1196, 1218, 1228, 1244, 1296, 1314, 1318, 1331, 1347, 1372, 1417, 1440, 1463, 1485, 1498, 1510, 1544, 1614, 1658, 1695, 1732, 2279, 3015, 3080, 3084, 3146, 3152, 3154, 3168, 3180, 3199, 3208, 3212, 3222, 3242
Zero-point energy: 605.3 kJ/mol
Entropy at 298.15 K (vibrations below 60 cm^-1 counted as 60): 528.9 J/(mol K)
Rotational constants (GHz): 0.775, 0.372, 0.307

**C=C[C@@H](O/C=C/OC)c1ccc([N+](=O)[O-])cc1, C12H13NO4**

30
C12H13NO4
C 0.75 -0.39 -2.78
C 0.15 0.22 -1.76
C 0.31 -0.19 -0.33
O 0.82 0.89 0.45
C 2.14 1.18 0.17
C 2.49 2.46 -0.00
O 3.74 2.94 -0.18
C 4.76 1.97 -0.23
C -1.00 -0.62 0.27
C -1.64 -1.75 -0.25
C -2.85 -2.19 0.26
C -3.42 -1.47 1.30
N -4.70 -1.91 1.85
O -5.21 -2.91 1.36
O -5.19 -1.26 2.76
C -2.81 -0.34 1.84
C -1.59 0.08 1.32
H 1.42 -1.22 -2.61
H 0.60 -0.07 -3.80
H -0.51 1.07 -1.93
H 1.02 -1.03 -0.28
H 2.82 0.35 0.16
H 1.75 3.24 0.01
H 5.69 2.50 -0.38
H 4.60 1.28 -1.07
H 4.81 1.40 0.70
H -1.18 -2.29 -1.07
H -3.35 -3.06 -0.13
H -3.29 0.18 2.65
H -1.10 0.94 1.73

Vibrational wavenumbers, cm⁻¹: 19, 26, 39, 54, 59, 70, 85, 147, 200, 208, 216, 264, 269, 327, 332, 354, 362, 416, 431, 457, 493, 530, 535, 624, 638, 692, 696, 725, 762, 795, 848, 855, 870, 899, 931, 949, 950, 985, 988, 1003, 1015, 1035, 1070, 1124, 1134, 1160, 1181, 1184, 1197, 1216, 1224, 1258, 1304, 1317, 1321, 1332, 1334, 1346, 1372, 1387, 1439, 1460, 1478, 1502, 1517, 1534, 1584, 1650, 1656, 1690, 1722, 2990, 3015, 3080, 3142, 3161, 3164, 3178, 3187, 3220, 3224, 3235, 3237, 3238
Zero-point energy: 615.6 kJ/mol
Entropy at 298.15 K (vibrations below 60 cm^-1 counted as 60): 550.8 J/(mol K)
Rotational constants (GHz): 1.318, 0.171, 0.156

**C=C[C@@H](O/C=C\OC)c1ccc([N+](=O)[O-])cc1, C12H13NO4**

30
C12H13NO4
C -3.29 -1.32 -1.70
C -2.69 -1.16 -0.53
C -1.76 -0.02 -0.24
O -2.28 0.62 0.93
C -1.70 1.78 1.35
C -0.77 2.55 0.78
O -0.21 2.35 -0.45
C 1.19 2.58 -0.45
C -0.35 -0.54 -0.02
C 0.47 -0.76 -1.12
C 1.75 -1.25 -0.96
C 2.20 -1.52 0.33
N 3.56 -2.03 0.51
O 4.25 -2.20 -0.49
O 3.93 -2.26 1.66
C 1.40 -1.32 1.44
C 0.12 -0.82 1.26
H -3.94 -2.17 -1.89
H -3.15 -0.61 -2.51
H -2.84 -1.87 0.28
H -1.75 0.68 -1.07
H -2.11 2.09 2.30
H -0.45 3.44 1.32
H 1.52 2.50 -1.48
H 1.41 3.58 -0.06
H 1.70 1.83 0.16
H 0.10 -0.53 -2.11
H 2.41 -1.43 -1.80
H 1.79 -1.54 2.42
H -0.52 -0.65 2.12

Vibrational wavenumbers, cm⁻¹: 24, 39, 51, 64, 76, 94, 103, 131, 166, 186, 202, 224, 275, 304, 348, 358, 379, 416, 421, 502, 524, 531, 565, 635, 645, 696, 719, 767, 772, 812, 833, 850, 870, 882, 896, 950, 952, 963, 985, 998, 1012, 1024, 1034, 1116, 1123, 1133, 1163, 1180, 1185, 1195, 1225, 1244, 1296, 1313, 1324, 1342, 1347, 1370, 1386, 1417, 1444, 1463, 1485, 1498, 1510, 1532, 1584, 1648, 1656, 1695, 1733, 3015, 3082, 3083, 3147, 3152, 3155, 3169, 3184, 3207, 3222, 3234, 3235, 3242
Zero-point energy: 616.2 kJ/mol
Entropy at 298.15 K (vibrations below 60 cm^-1 counted as 60): 545.9 J/(mol K)
Rotational constants (GHz): 0.729, 0.299, 0.260

**C=C[C@@H](O/C=C/OC)c1ccncc1, C11H13NO2**

27
C11H13NO2
C 0.35 3.52 -0.98
C 0.88 2.31 -0.95
C 0.13 1.09 -0.52
O 0.24 0.15 -1.58
C -0.61 -0.93 -1.55
C -1.48 -1.22 -0.57
O -2.34 -2.28 -0.56
C -2.29 -3.12 -1.70
C 0.71 0.56 0.78
C 1.68 -0.43 0.79
C 2.21 -0.83 2.02
N 1.83 -0.32 3.19
C 0.90 0.63 3.16
C 0.31 1.10 1.99
H 0.93 4.39 -1.27
H -0.69 3.69 -0.71
H 1.92 2.15 -1.23
H -0.92 1.35 -0.37
H -0.50 -1.52 -2.44
H -1.57 -0.64 0.33
H -3.02 -3.90 -1.53
H -1.30 -3.57 -1.80
H -2.53 -2.57 -2.61
H 2.02 -0.89 -0.13
H 2.97 -1.61 2.05
H 0.60 1.03 4.12
H -0.44 1.88 2.04

Vibrational wavenumbers, cm⁻¹: 31, 43, 69, 73, 100, 153, 180, 231, 244, 257, 276, 327, 358, 382, 404, 424, 506, 551, 626, 667, 676, 707, 758, 789, 819, 863, 889, 922, 948, 963, 981, 992, 1004, 1008, 1012, 1032, 1088, 1105, 1173, 1183, 1189, 1220, 1236, 1242, 1254, 1262, 1308, 1317, 1339, 1357, 1371, 1376, 1443, 1464, 1478, 1502, 1518, 1528, 1613, 1645, 1696, 1708, 3011, 3015, 3074, 3146, 3158, 3169, 3170, 3174, 3186, 3208, 3230, 3239, 3241
Zero-point energy: 579.6 kJ/mol
Entropy at 298.15 K (vibrations below 60 cm^-1 counted as 60): 487.8 J/(mol K)
Rotational constants (GHz): 0.819, 0.499, 0.362

**C=C[C@@H](O/C=C\OC)c1ccncc1, C11H13NO2**

27
C11H13NO2
C -0.56 -2.80 -2.29
C -0.67 -1.48 -2.16
C 0.14 -0.68 -1.19
O 0.79 0.33 -1.96
C 1.71 1.13 -1.35
C 2.24 1.08 -0.12
O 1.99 0.12 0.81
C 1.78 0.67 2.11
C -0.75 -0.08 -0.12
C -1.13 -0.85 0.98
C -1.96 -0.29 1.94
N -2.44 0.96 1.87
C -2.08 1.68 0.80
C -1.25 1.21 -0.21
H -1.18 -3.35 -2.99
H 0.15 -3.36 -1.70
H -1.38 -0.91 -2.76
H 0.88 -1.32 -0.71
H 2.05 1.91 -2.02
H 2.96 1.84 0.15
H 1.69 -0.17 2.79
H 0.87 1.26 2.13
H 2.63 1.29 2.40
H -0.76 -1.86 1.10
H -2.26 -0.86 2.80
H -2.48 2.68 0.75
H -1.00 1.84 -1.05

Vibrational wavenumbers, cm⁻¹: 39, 57, 71, 78, 102, 123, 162, 190, 216, 234, 274, 345, 374, 384, 417, 421, 546, 565, 621, 675, 688, 758, 772, 810, 822, 863, 890, 896, 948, 952, 966, 981, 1004, 1008, 1012, 1022, 1088, 1105, 1118, 1164, 1182, 1185, 1224, 1241, 1244, 1268, 1302, 1315, 1338, 1350, 1379, 1417, 1443, 1463, 1484, 1498, 1510, 1529, 1612, 1646, 1696, 1732, 3015, 3080, 3084, 3146, 3152, 3153, 3168, 3170, 3172, 3189, 3209, 3221, 3241
Zero-point energy: 579.1 kJ/mol
Entropy at 298.15 K (vibrations below 60 cm^-1 counted as 60): 488.7 J/(mol K)
Rotational constants (GHz): 0.791, 0.677, 0.486